# Calculated geometry (isolated molecules, Å, at the energy minimum)

## N#C[C@](N)(Br)CO, C3H5BrN2O

Rotational constants (GHz): 2.056, 1.434, 1.258

12
C3H5BrN2O
N 0.7488 -0.4544 -2.6334
C 0.2972 -0.3239 -1.5775
C -0.2640 -0.2076 -0.2317
N -0.6629 -1.4681 0.2470
Br -1.8119 1.0968 -0.4380
C 0.7094 0.4530 0.7473
O 1.1556 1.7092 0.3401
H -1.2478 -1.9734 -0.4015
H -1.1154 -1.4047 1.1475
H 0.2157 0.4757 1.7240
H 1.5829 -0.1936 0.8091
H 0.3924 2.2909 0.2669

## C=C[C@H]1CNC[C@H]1CCCN1CCCN1, C12H23N3

Rotational constants (GHz): 1.425, 0.234, 0.213

38
C12H23N3
C -2.7959 -0.5875 0.7472
C -2.6015 -0.7254 -0.5637
C -1.7496 -1.7834 -1.1929
C -2.5757 -2.6126 -2.2254
N -1.9695 -2.4388 -3.5547
C -1.2024 -1.1984 -3.4514
C -0.5908 -1.2110 -2.0515
C -0.0008 0.1083 -1.5816
C 0.7446 -0.0211 -0.2603
C 1.2508 1.3187 0.2383
N 2.0253 1.2028 1.4560
C 2.5939 2.4737 1.9040
C 2.9697 2.1846 3.3589
C 2.0758 0.9659 3.6951
N 1.1852 0.7850 2.5455
H -2.3148 -1.2491 1.4564
H -3.4384 0.1853 1.1444
H -3.1053 -0.0441 -1.2440
H -1.3579 -2.4237 -0.4022
H -3.6007 -2.2398 -2.2524
H -2.6208 -3.6685 -1.9655
H -1.3150 -3.1948 -3.7117
H -1.8846 -0.3490 -3.5561
H -0.4627 -1.1322 -4.2479
H 0.2081 -1.9610 -2.0584
H 0.6826 0.4856 -2.3492
H -0.7971 0.8518 -1.4840
H 0.0936 -0.4561 0.4972
H 1.5954 -0.6957 -0.3772
H 1.8997 1.7770 -0.5113
H 0.3981 2.0063 0.3906
H 3.4382 2.7544 1.2774
H 1.8340 3.2706 1.8503
H 4.0235 1.9323 3.4517
H 2.7667 3.0387 4.0016
H 2.6782 0.0670 3.8016
H 1.4821 1.0975 4.5968
H 0.4379 1.4866 2.6283

## CS[C@]1(CCP(C)C)C[C@H]2CCS[C@H]2S1, C11H21PS3

Rotational constants (GHz): 0.606, 0.227, 0.191

36
C11H21PS3
C 1.0543 1.9495 2.3981
S 1.9806 1.1207 1.0889
C 0.7151 0.0003 0.3934
C -0.5847 0.7208 0.0348
C -0.4222 1.8771 -0.9403
P -2.0079 2.7601 -1.2569
C -2.8504 1.5191 -2.3189
C -1.4182 3.9003 -2.5699
C 0.4682 -1.1991 1.3071
C 1.6245 -2.1782 1.1480
C 1.3346 -3.5692 1.6942
C 0.3011 -4.2135 0.7745
S 0.7180 -3.6678 -0.9136
C 1.8354 -2.3243 -0.3614
S 1.5030 -0.7044 -1.1058
H 1.7827 2.5327 2.9574
H 0.3004 2.6220 1.9937
H 0.5889 1.2361 3.0758
H -1.2524 -0.0338 -0.3888
H -1.0522 1.0756 0.9583
H -0.0060 1.5155 -1.8864
H 0.2838 2.6067 -0.5363
H -3.7169 1.9823 -2.7903
H -2.1861 1.1352 -3.0954
H -3.2088 0.6865 -1.7152
H -2.2662 4.4327 -2.9990
H -0.8967 3.3640 -3.3647
H -0.7425 4.6372 -2.1374
H -0.4652 -1.6766 0.9962
H 0.3549 -0.8784 2.3437
H 2.5221 -1.7478 1.5938
H 2.2510 -4.1600 1.6815
H 0.9743 -3.5293 2.7235
H -0.7100 -3.8932 1.0196
H 0.3378 -5.2993 0.8119
H 2.8557 -2.5996 -0.6140

## CS[C@]1(CCP(C)C)C[C@H]2CCS[C@@H]2S1, C11H21PS3

Rotational constants (GHz): 0.804, 0.189, 0.173

36
C11H21PS3
C 2.2578 -0.7875 1.3957
S 0.8167 0.1911 1.8672
C 0.0104 0.4566 0.2514
C -0.1612 -0.8315 -0.5533
C -0.9189 -1.9423 0.1592
P -1.0649 -3.4603 -0.8766
C -1.9714 -4.5177 0.3194
C 0.6241 -4.1482 -0.6360
C 0.7503 1.5410 -0.5644
C 0.2192 2.8674 -0.0659
C 0.5081 4.1942 -0.7394
C -0.4318 5.1930 -0.0458
S -1.9530 4.2754 0.4604
C -1.2853 2.7167 -0.1613
S -1.6375 1.1776 0.7184
H 2.8712 -0.8691 2.2906
H 1.9780 -1.7872 1.0684
H 2.8415 -0.2943 0.6200
H 0.8340 -1.1772 -0.8517
H -0.6873 -0.5685 -1.4743
H -1.9334 -1.5991 0.3786
H -0.4465 -2.1845 1.1153
H -2.9932 -4.1549 0.4232
H -1.4945 -4.5202 1.3011
H -2.0144 -5.5393 -0.0566
H 0.8874 -4.2110 0.4220
H 0.6739 -5.1458 -1.0714
H 1.3582 -3.5285 -1.1509
H 0.5189 1.4165 -1.6266
H 1.8273 1.4333 -0.4347
H 0.4671 2.9543 0.9966
H 0.2792 4.1334 -1.8051
H 1.5459 4.5085 -0.6305
H 0.0262 5.5960 0.8548
H -0.7150 6.0172 -0.6949
H -1.5869 2.5947 -1.2025

## CS[C@]1(CCP(C)C)C[C@@H]2CCS[C@H]2S1, C11H21PS3

Rotational constants (GHz): 0.534, 0.236, 0.191

36
C11H21PS3
C 0.2277 -2.5723 2.7343
S 0.4139 -2.6243 0.9490
C 0.3963 -0.8575 0.5239
C 0.4422 -0.7807 -1.0088
C -0.7618 -1.3760 -1.7279
P -0.7052 -1.0518 -3.5432
C -1.2708 0.6976 -3.5502
C -2.2887 -1.8579 -4.0067
C 1.5935 -0.0871 1.1327
C 1.1046 1.3235 1.3922
C 1.8836 2.3312 2.2155
C 0.9043 3.4946 2.4376
S -0.8037 2.7924 2.4794
C -0.1857 1.1255 2.1625
S -1.1468 -0.0033 1.1340
H 0.0729 -3.6001 3.0537
H -0.6479 -1.9790 2.9932
H 1.1137 -2.1807 3.2294
H 0.5462 0.2759 -1.2692
H 1.3527 -1.2864 -1.3431
H -1.6924 -0.9703 -1.3190
H -0.7858 -2.4582 -1.5875
H -0.4936 1.3469 -3.1491
H -1.4628 1.0082 -4.5767
H -2.1802 0.8292 -2.9610
H -2.5315 -1.6151 -5.0405
H -2.1858 -2.9395 -3.9304
H -3.1088 -1.5323 -3.3643
H 2.4342 -0.1379 0.4403
H 1.9061 -0.5435 2.0730
H 0.8365 1.7925 0.4401
H 2.7867 2.6814 1.7163
H 2.1717 1.8886 3.1710
H 0.9502 4.2049 1.6149
H 1.0924 4.0236 3.3678
H 0.0221 0.6377 3.1171

## CS[C@]1(CCP(C)C)C[C@@H]2CCS[C@@H]2S1, C11H21PS3

Rotational constants (GHz): 0.754, 0.201, 0.188

36
C11H21PS3
C -1.5570 2.0608 2.1537
S -1.0216 1.9342 0.4416
C -0.2659 0.2791 0.4052
C 0.1954 0.0478 -1.0422
C 1.2790 0.9942 -1.5414
P 1.8045 0.5999 -3.2643
C 2.9974 1.9762 -3.4983
C 0.3782 1.3045 -4.1858
C -1.2262 -0.8269 0.8482
C -0.4113 -2.0104 1.3609
C -1.2249 -2.9961 2.1897
C -1.5733 -2.3052 3.5055
S -0.1203 -1.2984 3.9483
C 0.6511 -1.4139 2.2894
S 1.1568 0.1686 1.5691
H -1.7246 3.1183 2.3432
H -0.7689 1.6957 2.8115
H -2.4808 1.5169 2.3355
H -0.6928 0.1258 -1.6769
H 0.5564 -0.9809 -1.1164
H 2.1623 0.9003 -0.9047
H 0.9440 2.0333 -1.4897
H 2.5628 2.9380 -3.2201
H 3.8831 1.7979 -2.8898
H 3.3084 2.0162 -4.5416
H 0.6163 1.3327 -5.2489
H 0.1396 2.3148 -3.8478
H -0.4997 0.6720 -4.0607
H -1.8717 -1.1079 0.0144
H -1.8605 -0.4579 1.6536
H 0.0850 -2.5132 0.5288
H -0.6212 -3.8811 2.3932
H -2.1259 -3.3160 1.6640
H -1.7647 -3.0176 4.3039
H -2.4440 -1.6596 3.4035
H 1.5349 -2.0420 2.3654